Deprotonation enthalpies (calculated, isolated molecules, 298.15 K, ±0.4 kcal/mol)

**N#CC(N)CC1CC1**

| ion formed | atom | deprotonation enthalpy (kcal/mol) |
| --- | --- | --- |
| N#C[C-](N)CC1CC1 | C | 376.0 |
| N#CC([NH-])CC1CC1 | N | 377.6 |

**N#CC(N)CCO**

| ion formed | atom | deprotonation enthalpy (kcal/mol) |
| --- | --- | --- |
| N#CC(N)CC[O-] | O | 359.4 |
| N#CC([NH-])CCO | N | 363.6 |
| N#C[C-](N)CCO | C | 367.7 |

**N#CCC(N)C#N**

| ion formed | atom | deprotonation enthalpy (kcal/mol) |
| --- | --- | --- |
| N#C[CH-]C(N)C#N | C | 355.6 |
| N#CC[C-](N)C#N | C | 360.9 |
| N#CCC([NH-])C#N | N | 365.1 |